Computed conformers (gas phase, atoms numbered as in the SMILES, hydrogens last, ±0.004 eV):

**O=C(O)C(=O)c1cccs1**

| conformer | shape | energy above the lowest (eV) |
| --- | --- | --- |
| 1 | O1-C2-O3-H11 180°; O1-C2-C4-O5 -179°; C2-C4-C6-C7 1°; hydrogen bond O3-H···O5 1.94 Å | 0.000 |
| 2 | O1-C2-O3-H11 0°; O1-C2-C4-O5 153°; C2-C4-C6-C7 -2° | 0.160 |
| 3 | O1-C2-O3-H11 0°; O1-C2-C4-O5 179°; C2-C4-C6-C7 1° | 0.162 |
| 4 | O1-C2-O3-H11 0°; O1-C2-C4-O5 179°; C2-C4-C6-C7 -179° | 0.168 |

**O=C(O)CC(=O)C(=O)B(O)O**

| conformer | shape | energy above the lowest (eV) |
| --- | --- | --- |
| 1 | O1-C2-O3-H12 0°; O1-C2-C4-C5 -11°; C2-C4-C5-O6 117°; C4-C5-C7-O8 -14°; C5-C7-B9-O10 -176°; hydrogen bond O11-H···O6 2.05 Å | 0.000 |
| 2 | O1-C2-O3-H12 0°; O1-C2-C4-C5 14°; C2-C4-C5-O6 -118°; C4-C5-C7-O8 15°; C5-C7-B9-O10 -9°; hydrogen bond O10-H···O6 1.96 Å | 0.054 |
| 3 | O1-C2-O3-H12 -2°; O1-C2-C4-C5 156°; C2-C4-C5-O6 122°; C4-C5-C7-O8 -5°; C5-C7-B9-O10 -177°; hydrogen bond O11-H···O6 1.94 Å | 0.092 |
| 4 | O1-C2-O3-H12 0°; O1-C2-C4-C5 -21°; C2-C4-C5-O6 -139°; C4-C5-C7-O8 -145°; C5-C7-B9-O10 -175° | 0.146 |
| 5 | O1-C2-O3-H12 -3°; O1-C2-C4-C5 98°; C2-C4-C5-O6 -1°; C4-C5-C7-O8 -32°; C5-C7-B9-O10 -17° | 0.181 |

**O=C(O)CC(=O)C(=O)Br**

| conformer | shape | energy above the lowest (eV) |
| --- | --- | --- |
| 1 | O1-C2-O3-H10 0°; O1-C2-C4-C5 6°; C2-C4-C5-O6 -117°; C4-C5-C7-O8 17° | 0.000 |
| 2 | O1-C2-O3-H10 1°; O1-C2-C4-C5 -164°; C2-C4-C5-O6 -119°; C4-C5-C7-O8 9° | 0.037 |
| 3 | O1-C2-O3-H10 -3°; O1-C2-C4-C5 98°; C2-C4-C5-O6 -1°; C4-C5-C7-O8 -1° | 0.050 |
| 4 | O1-C2-O3-H10 0°; O1-C2-C4-C5 -5°; C2-C4-C5-O6 136°; C4-C5-C7-O8 140° | 0.072 |

**O=C(O)CC(=O)C(=O)[C@@H]1CO1**

| conformer | shape | energy above the lowest (eV) |
| --- | --- | --- |
| 1 | O1-C2-O3-H12 0°; O1-C2-C4-C5 -6°; C2-C4-C5-O6 118°; C4-C5-C7-O8 -22°; C5-C7-C9-C10 -133° | 0.000 |
| 2 | O1-C2-O3-H12 0°; O1-C2-C4-C5 9°; C2-C4-C5-O6 131°; C4-C5-C7-O8 -47°; C5-C7-C9-C10 44° | 0.013 |
| 3 | O1-C2-O3-H12 0°; O1-C2-C4-C5 13°; C2-C4-C5-O6 -120°; C4-C5-C7-O8 18°; C5-C7-C9-C10 -132° | 0.023 |
| 4 | O1-C2-O3-H12 -1°; O1-C2-C4-C5 158°; C2-C4-C5-O6 122°; C4-C5-C7-O8 -6°; C5-C7-C9-C10 -137° | 0.059 |
| 5 | O1-C2-O3-H12 3°; O1-C2-C4-C5 -95°; C2-C4-C5-O6 0°; C4-C5-C7-O8 -49°; C5-C7-C9-C10 33° | 0.076 |

**O=C(O)CC(=O)C(=O)[N+](=O)[O-]**

| conformer | shape | energy above the lowest (eV) |
| --- | --- | --- |
| 1 | O1-C2-O3-H12 -1°; O1-C2-C4-C5 -11°; C2-C4-C5-O6 -157°; C4-C5-C7-O8 -126°; C5-C7-N9-O10 5° | 0.000 |
| 2 | O1-C2-O3-H12 0°; O1-C2-C4-C5 -6°; C2-C4-C5-O6 116°; C4-C5-C7-O8 -10°; C5-C7-N9-O10 98° | 0.069 |
| 3 | O1-C2-O3-H12 0°; O1-C2-C4-C5 3°; C2-C4-C5-O6 122°; C4-C5-C7-O8 -23°; C5-C7-N9-O10 -62° | 0.071 |
| 4 | O1-C2-O3-H12 1°; O1-C2-C4-C5 -132°; C2-C4-C5-O6 138°; C4-C5-C7-O8 121°; C5-C7-N9-O10 172° | 0.105 |

**O=C(OC(F)(F)F)C(=O)B(O)O**

| conformer | shape | energy above the lowest (eV) |
| --- | --- | --- |
| 1 | O1-C2-O3-C4 0°; C2-O3-C4-F5 -180°; O1-C2-C8-O9 -131°; C2-C8-B10-O11 15°; C8-B10-O11-H13 177° | 0.000 |
| 2 | O1-C2-O3-C4 1°; C2-O3-C4-F5 61°; O1-C2-C8-O9 3°; C2-C8-B10-O11 -2°; C8-B10-O11-H13 0°; hydrogen bond O12-H···O9 2.28 Å | 0.057 |
| 3 | O1-C2-O3-C4 0°; C2-O3-C4-F5 61°; O1-C2-C8-O9 3°; C2-C8-B10-O11 0°; C8-B10-O11-H13 180°; hydrogen bond O12-H···O9 2.25 Å | 0.059 |